**Enthalpies of homolysis, computed (gas phase, 298.15 K, ±2 kJ/mol)**

CC(=O)NC1C=CC1:

| bond | radicals formed | enthalpy of homolysis (kJ/mol) |
| --- | --- | --- |
| C-C | [CH3] (methyl radical) + O=[C]NC1C=CC1 | 368.2 |
| C-N | C[C]=O (acetyl radical) + [NH]C1C=CC1 | 401.3 |
| C-N | CC([NH])=O + [CH]1C=CC1 | 366.1 |
| C-H | [CH2]C(=O)NC1C=CC1 + [H] (hydrogen atom) | 411.6 |
| N-H | CC(=O)[N]C1C=CC1 + [H] (hydrogen atom) | 448.0 |
| C-H | CC(=O)N[C]1C=CC1 + [H] (hydrogen atom) | 363.3 |
| C-H | CC(=O)NC1[C]=CC1 + [H] (hydrogen atom) | 467.4 |
| C-H | CC(=O)NC1C=[C]C1 + [H] (hydrogen atom) | 467.8 |
| C-H | CC(=O)NC1[CH]C=C1 + [H] (hydrogen atom) | 380.6 |

CC(=O)OC1=CC(C#N)C1:

| bond | radicals formed | enthalpy of homolysis (kJ/mol) |
| --- | --- | --- |
| C-C | [CH3] (methyl radical) + N#CC1C=C(O[C]=O)C1 | 400.9 |
| C-O | C[C]=O (acetyl radical) + N#CC1C=C([O])C1 | 300.4 |
| C-O | CC([O])=O + N#CC1C=[C]C1 | 438.3 |
| C-C | CC(=O)OC1=C[CH]C1 + [C]#N | 472.6 |
| C-H | [CH2]C(=O)OC1=CC(C#N)C1 + [H] (hydrogen atom) | 410.8 |
| C-H | CC(=O)OC1=[C]C(C#N)C1 + [H] (hydrogen atom) | 488.9 |
| C-H | CC(=O)OC1=C[C](C#N)C1 + [H] (hydrogen atom) | 360.4 |
| C-H | CC(=O)OC1=CC(C#N)[CH]1 + [H] (hydrogen atom) | 389.7 |

CC(=O)OC1=CC([SiH3])C1:

| bond | radicals formed | enthalpy of homolysis (kJ/mol) |
| --- | --- | --- |
| C-C | [CH3] (methyl radical) + O=[C]OC1=CC([SiH3])C1 | 396.0 |
| C-O | C[C]=O (acetyl radical) + [O]C1=CC([SiH3])C1 | 282.4 |
| C-O | CC([O])=O + [SiH3]C1C=[C]C1 | 430.6 |
| C-Si | CC(=O)OC1=C[CH]C1 + [SiH3] | 326.4 |
| C-H | [CH2]C(=O)OC1=CC([SiH3])C1 + [H] (hydrogen atom) | 410.2 |
| C-H | CC(=O)OC1=[C]C([SiH3])C1 + [H] (hydrogen atom) | 481.8 |
| C-H | CC(=O)OC1=C[C]([SiH3])C1 + [H] (hydrogen atom) | 366.8 |
| Si-H | CC(=O)OC1=CC([SiH2])C1 + [H] (hydrogen atom) | 385.1 |
| C-H | CC(=O)OC1=CC([SiH3])[CH]1 + [H] (hydrogen atom) | 384.3 |

CC(=O)OC1=CC(c2ccc(C)cc2)C1:

| bond | radicals formed | enthalpy of homolysis (kJ/mol) |
| --- | --- | --- |
| C-C | [CH3] (methyl radical) + Cc1ccc(C2C=C(O[C]=O)C2)cc1 | 394.7 |
| C-O | C[C]=O (acetyl radical) + Cc1ccc(C2C=C([O])C2)cc1 | 290.4 |
| C-O | CC([O])=O + Cc1ccc(C2C=[C]C2)cc1 | 432.9 |
| C-C | CC(=O)OC1=C[CH]C1 + Cc1cc[c]cc1 | 404.2 |
| C-C | CC(=O)OC1=CC(c2cc[c]cc2)C1 + [CH3] (methyl radical) | 432.2 |
| C-H | [CH2]C(=O)OC1=CC(c2ccc(C)cc2)C1 + [H] (hydrogen atom) | 410.2 |
| C-H | CC(=O)OC1=[C]C(c2ccc(C)cc2)C1 + [H] (hydrogen atom) | 481.6 |
| C-H | CC(=O)OC1=C[C](c2ccc(C)cc2)C1 + [H] (hydrogen atom) | 343.8 |
| C-H | CC(=O)OC1=CC(c2[c]cc(C)cc2)C1 + [H] (hydrogen atom) | 470.3 |
| C-H | CC(=O)OC1=CC(c2c[c]c(C)cc2)C1 + [H] (hydrogen atom) | 469.5 |
| C-H | [CH2]c1ccc(C2C=C(OC(C)=O)C2)cc1 + [H] (hydrogen atom) | 373.2 |
| C-H | CC(=O)OC1=CC(c2ccc(C)cc2)[CH]1 + [H] (hydrogen atom) | 385.6 |

CC(=O)OC1=CC(c2ccc(Cl)cc2)C1:

| bond | radicals formed | enthalpy of homolysis (kJ/mol) |
| --- | --- | --- |
| C-C | [CH3] (methyl radical) + O=[C]OC1=CC(c2ccc(Cl)cc2)C1 | 397.1 |
| C-O | C[C]=O (acetyl radical) + [O]C1=CC(c2ccc(Cl)cc2)C1 | 292.9 |
| C-O | CC([O])=O + Clc1ccc(C2C=[C]C2)cc1 | 433.9 |
| C-C | CC(=O)OC1=C[CH]C1 + Clc1cc[c]cc1 | 406.8 |
| C-Cl | CC(=O)OC1=CC(c2cc[c]cc2)C1 + [Cl] (chlorine atom) | 407.0 |
| C-H | [CH2]C(=O)OC1=CC(c2ccc(Cl)cc2)C1 + [H] (hydrogen atom) | 410.4 |
| C-H | CC(=O)OC1=[C]C(c2ccc(Cl)cc2)C1 + [H] (hydrogen atom) | 482.1 |
| C-H | CC(=O)OC1=C[C](c2ccc(Cl)cc2)C1 + [H] (hydrogen atom) | 343.4 |
| C-H | CC(=O)OC1=CC(c2[c]cc(Cl)cc2)C1 + [H] (hydrogen atom) | 471.9 |
| C-H | CC(=O)OC1=CC(c2c[c]c(Cl)cc2)C1 + [H] (hydrogen atom) | 477.6 |
| C-H | CC(=O)OC1=CC(c2ccc(Cl)cc2)[CH]1 + [H] (hydrogen atom) | 385.7 |

CC(=O)OC1=CC(c2ccco2)C1:

| bond | radicals formed | enthalpy of homolysis (kJ/mol) |
| --- | --- | --- |
| C-C | [CH3] (methyl radical) + O=[C]OC1=CC(c2ccco2)C1 | 398.9 |
| C-O | C[C]=O (acetyl radical) + [O]C1=CC(c2ccco2)C1 | 293.1 |
| C-O | CC([O])=O + [C]1=CC(c2ccco2)C1 | 434.4 |
| C-C | CC(=O)OC1=C[CH]C1 + [c]1ccco1 | 441.6 |
| C-H | [CH2]C(=O)OC1=CC(c2ccco2)C1 + [H] (hydrogen atom) | 410.3 |
| C-H | CC(=O)OC1=[C]C(c2ccco2)C1 + [H] (hydrogen atom) | 483.5 |
| C-H | CC(=O)OC1=C[C](c2ccco2)C1 + [H] (hydrogen atom) | 343.5 |
| C-H | CC(=O)OC1=CC(c2[c]cco2)C1 + [H] (hydrogen atom) | 502.8 |
| C-H | CC(=O)OC1=CC(c2c[c]co2)C1 + [H] (hydrogen atom) | 500.8 |
| C-H | CC(=O)OC1=CC(c2cc[c]o2)C1 + [H] (hydrogen atom) | 500.1 |
| C-H | CC(=O)OC1=CC(c2ccco2)[CH]1 + [H] (hydrogen atom) | 389.5 |

CC(C)(C)C1=CC(C(F)(F)F)C1:

| bond | radicals formed | enthalpy of homolysis (kJ/mol) |
| --- | --- | --- |
| C-C | [CH3] (methyl radical) + C[C](C)C1=CC(C(F)(F)F)C1 | 305.4 |
| C-C | C[C](C)C (tert-butyl radical) + FC(F)(F)C1C=[C]C1 | 434.1 |
| C-C | CC(C)(C)C1=C[CH]C1 + F[C](F)F | 392.3 |
| C-F | CC(C)(C)C1=CC([C](F)F)C1 + [F] (fluorine atom) | 533.3 |
| C-H | [CH2]C(C)(C)C1=CC(C(F)(F)F)C1 + [H] (hydrogen atom) | 430.0 |
| C-H | CC(C)(C)C1=[C]C(C(F)(F)F)C1 + [H] (hydrogen atom) | 474.6 |
| C-H | CC(C)(C)C1=C[C](C(F)(F)F)C1 + [H] (hydrogen atom) | 393.0 |
| C-H | CC(C)(C)C1=CC(C(F)(F)F)[CH]1 + [H] (hydrogen atom) | 388.1 |

CC(C)(C)C1=CC(C2CO2)C1:

| bond | radicals formed | enthalpy of homolysis (kJ/mol) |
| --- | --- | --- |
| C-C | [CH3] (methyl radical) + C[C](C)C1=CC(C2CO2)C1 | 305.2 |
| C-C | C[C](C)C (tert-butyl radical) + [C]1=CC(C2CO2)C1 | 426.8 |
| C-C | CC(C)(C)C1=C[CH]C1 + [CH]1CO1 | 370.7 |
| C-H | [CH2]C(C)(C)C1=CC(C2CO2)C1 + [H] (hydrogen atom) | 430.2 |
| C-H | CC(C)(C)C1=[C]C(C2CO2)C1 + [H] (hydrogen atom) | 467.2 |
| C-H | CC(C)(C)C1=C[C](C2CO2)C1 + [H] (hydrogen atom) | 372.7 |
| C-H | CC(C)(C)C1=CC([C]2CO2)C1 + [H] (hydrogen atom) | 427.9 |
| C-H | CC(C)(C)C1=CC(C2[CH]O2)C1 + [H] (hydrogen atom) | 433.3 |
| C-H | CC(C)(C)C1=CC(C2CO2)[CH]1 + [H] (hydrogen atom) | 385.0 |